Distorted molecules, calculated forces (eV/Å, ±0.009) and positions (Å). Atoms in the order of the SMILES, hydrogens last

C=C[C@@H]1CN1C=C

Energy above the relaxed shape: 2.638 eV

atom Fx Fy Fz x y z
C1 1.187 6.454 -7.821 1.152 0.501 -2.737
C2 1.480 -13.632 5.007 0.888 0.042 -1.660
C3 -1.830 3.185 2.985 0.412 0.219 -0.397
C4 0.136 -0.102 -0.232 0.890 -0.297 0.921
N5 0.254 -0.175 -0.381 -0.388 -0.724 0.390
C6 -0.071 0.071 -0.073 -1.560 -0.232 0.989
C7 0.054 -0.019 -0.033 -1.743 -0.061 2.299
H8 0.171 0.844 -1.040 0.891 1.551 -2.721
H9 -0.083 -0.311 0.395 1.572 0.106 -3.650
H10 -0.824 3.256 0.252 1.220 -1.325 -1.696
H11 -0.465 0.434 1.041 0.070 1.249 -0.393
H12 -0.026 -0.025 -0.058 1.662 -1.053 0.944
H13 0.008 0.041 -0.053 0.878 0.397 1.752
H14 0.008 -0.010 0.005 -2.360 -0.052 0.282
H15 -0.007 -0.009 -0.008 -2.703 0.255 2.675
H16 0.007 0.000 0.016 -0.956 -0.260 3.012

CC(=O)O[C@@H](CS)C(C)=O

Energy above the relaxed shape: 1.409 eV

atom Fx Fy Fz x y z
C1 -0.001 0.001 -0.015 0.294 -2.616 -1.625
C2 0.036 -0.062 0.001 -0.287 -1.342 -1.101
O3 -0.028 0.030 -0.009 -1.174 -0.703 -1.603
O4 0.008 -0.033 0.043 0.324 -0.964 0.043
C5 -0.089 -0.255 0.288 -0.141 0.278 0.563
C6 -0.545 1.384 0.665 0.608 0.516 1.860
S7 1.857 -4.025 -2.881 0.094 -0.378 3.351
C8 0.045 0.064 0.020 0.169 1.416 -0.412
C9 -0.026 -0.027 0.007 -0.809 2.554 -0.420
O10 -0.007 -0.017 0.004 1.163 1.382 -1.098
H11 0.002 -0.002 -0.001 1.337 -2.446 -1.884
H12 -0.003 0.003 0.008 -0.259 -2.933 -2.501
H13 0.000 -0.002 -0.001 0.261 -3.384 -0.856
H14 -0.013 0.008 -0.014 -1.215 0.220 0.738
H15 -0.011 -0.267 0.270 1.678 0.538 1.661
H16 0.242 0.711 -0.780 0.318 1.481 2.275
H17 -1.487 2.495 2.397 0.691 -1.755 2.478
H18 0.012 0.010 0.003 -1.733 2.197 -0.877
H19 0.006 -0.013 0.008 -0.411 3.387 -0.990
H20 0.004 -0.003 -0.012 -1.048 2.869 0.597

C/N=C(/CO)CC(C)C

Energy above the relaxed shape: 6.924 eV

atom Fx Fy Fz x y z
C1 6.249 4.151 -3.598 0.050 -1.735 -1.908
N2 -1.847 1.651 9.233 -0.115 -2.066 -0.650
C3 4.115 1.754 -12.727 0.113 -1.221 0.467
C4 -0.699 -6.575 10.122 -0.285 -1.400 1.687
O5 -0.545 1.799 2.085 -0.793 -2.809 1.702
C6 -6.626 3.498 4.116 0.971 0.027 0.306
C7 -1.841 -1.723 3.042 0.084 1.240 -0.326
C8 -0.689 -4.177 -6.034 -1.239 1.516 0.539
C9 1.730 5.165 1.224 0.877 2.418 -0.505
H10 0.512 -2.359 -0.996 0.536 -2.463 -2.455
H11 -2.099 0.752 -0.242 -0.669 -1.362 -2.560
H12 -2.531 -1.374 0.844 1.059 -0.889 -2.153
H13 1.137 -0.973 -0.875 -0.970 -0.659 2.220
H14 -3.011 1.630 -1.983 0.820 -1.679 2.458
H15 -0.252 -0.467 -1.152 -0.950 -2.971 0.783
H16 5.246 -0.898 -3.779 1.694 -0.003 -0.319
H17 -0.011 -1.576 -1.473 1.243 0.553 1.309
H18 -0.508 -1.217 -2.830 -0.385 0.955 -1.185
H19 0.124 -0.590 1.202 -1.783 2.295 -0.050
H20 0.435 1.083 3.979 -0.975 1.658 1.487
H21 1.031 3.585 0.656 -1.810 0.371 0.403
H22 0.846 -2.513 0.576 0.319 3.409 -0.907
H23 0.581 -0.958 -3.308 1.067 2.819 0.690
H24 -1.343 0.332 1.919 1.793 2.279 -1.226

C[S@@](=O)[C@H]1COC(=O)[C@H]1S

Energy above the relaxed shape: 4.091 eV

atom Fx Fy Fz x y z
C1 -0.294 -2.884 5.196 -0.046 -0.555 -1.956
S2 3.715 2.882 0.947 -0.681 0.984 -1.464
O3 -4.689 -0.260 -1.246 -2.073 1.041 -1.687
C4 7.864 -14.986 -2.733 -0.656 1.036 0.343
C5 -5.655 3.211 -1.050 -1.176 -0.400 0.952
O6 0.569 1.291 -0.123 -0.278 -1.434 1.068
C7 1.876 -9.682 0.297 0.947 -0.837 1.129
O8 -0.726 1.899 -0.082 1.898 -1.612 1.237
C9 -1.060 11.502 -1.031 0.923 0.484 1.008
S10 -1.110 -1.275 1.044 2.326 1.324 0.014
H11 0.571 1.283 -1.157 -0.629 -1.403 -1.411
H12 -0.188 0.355 -1.075 0.963 -0.691 -1.518
H13 0.106 -0.098 -2.563 -0.195 -0.630 -2.964
H14 -3.590 9.117 4.822 -0.937 1.768 0.785
H15 0.759 -0.827 0.620 -2.018 -0.595 0.234
H16 0.937 -0.412 -0.418 -1.738 -0.157 1.894
H17 -0.134 -1.045 -1.247 0.962 1.031 2.016
H18 1.049 -0.073 -0.201 3.012 0.321 0.548

FC/N=C/C=C/C1CC1

Energy above the relaxed shape: 0.683 eV

atom Fx Fy Fz x y z
F1 -0.012 -0.001 -0.027 1.261 -3.168 2.563
C2 0.012 0.026 0.065 1.819 -2.007 3.091
N3 0.031 -0.375 0.125 1.523 -0.821 2.367
C4 0.382 2.164 0.046 0.795 -0.891 1.322
C5 -4.616 -9.254 -4.458 0.515 0.415 0.606
C6 1.816 1.656 2.221 -0.307 0.250 -0.531
C7 -0.145 -0.064 -0.155 -0.693 1.409 -1.340
C8 -0.001 0.018 -0.046 -0.869 1.237 -2.831
C9 0.000 0.042 -0.016 -2.070 1.431 -1.964
H10 0.003 -0.013 -0.001 1.440 -1.904 4.107
H11 0.020 -0.015 -0.002 2.898 -2.151 3.109
H12 -0.086 0.243 -0.188 0.391 -1.839 0.965
H13 2.415 5.655 2.153 0.869 1.240 0.923
H14 0.208 -0.035 0.300 -0.691 -0.714 -0.855
H15 -0.009 -0.022 -0.011 -0.301 2.360 -1.009
H16 0.005 -0.009 0.004 -0.690 0.252 -3.236
H17 -0.005 0.002 -0.005 -0.555 2.053 -3.463
H18 -0.004 -0.003 -0.009 -2.580 2.381 -2.001
H19 -0.011 -0.015 0.009 -2.705 0.578 -1.780

CO[C@@H]1C[C@H]1[SiH3]

Energy above the relaxed shape: 3.611 eV

atom Fx Fy Fz x y z
C1 12.395 -15.165 -4.557 0.918 0.278 -2.163
O2 1.158 4.608 1.700 0.532 -1.063 -1.514
C3 -2.408 -2.874 2.004 0.513 -0.644 -0.120
C4 -0.617 5.180 -7.536 -0.488 -1.684 0.684
C5 1.815 -2.767 -0.819 -0.831 -0.004 0.379
Si6 -0.840 1.145 -0.235 -0.736 1.149 1.761
H7 -10.379 12.058 2.263 0.422 0.964 -2.045
H8 -1.786 -1.123 -0.423 1.987 0.633 -1.818
H9 -0.521 1.422 2.333 1.063 -0.099 -3.286
H10 -1.345 -0.447 -1.572 1.472 -0.370 0.464
H11 0.902 0.432 1.320 -1.087 -2.264 -0.074
H12 0.641 -1.217 4.312 -0.360 -1.930 1.625
H13 0.090 -0.533 0.130 -1.538 0.234 -0.416
H14 1.616 -0.653 1.123 0.282 0.790 2.634
H15 -0.807 -0.124 0.286 -1.917 1.202 2.580
H16 0.084 0.056 -0.331 -0.492 2.555 1.390